**Geometry and vibrations, computed (isolated molecules, Å, at the energy minimum)**

**O=S(=O)(N[C@H]1NCCCCN1B(O)O)c1cccnn1, C9H16BN5O4S**

Vibrational wavenumbers, cm⁻¹: 19, 38, 60, 74, 81, 102, 123, 142, 161, 198, 231, 240, 281, 284, 308, 317, 345, 358, 372, 401, 430, 431, 445, 488, 500, 517, 536, 556, 594, 614, 634, 638, 685, 746, 761, 763, 789, 824, 829, 850, 909, 927, 950, 969, 973, 1009, 1016, 1021, 1028, 1031, 1067, 1083, 1097, 1109, 1114, 1133, 1144, 1160, 1177, 1188, 1203, 1222, 1232, 1255, 1261, 1312, 1335, 1337, 1360, 1374, 1393, 1398, 1407, 1408, 1414, 1446, 1455, 1468, 1487, 1492, 1496, 1506, 1509, 1541, 1598, 1610, 3022, 3023, 3029, 3036, 3072, 3074, 3081, 3092, 3120, 3200, 3214, 3229, 3492, 3578, 3587, 3883
Zero-point energy: 7.818 eV
Entropy at 298.15 K (vibrations below 60 cm^-1 counted as 60): 573.8 J/(mol K)
Rotational constants (GHz): 0.577, 0.204, 0.184

36
C9H16BN5O4S
O -1.69 0.56 2.28
S -2.11 0.98 0.99
O -2.97 2.10 0.80
N -0.81 1.20 0.09
C 0.46 0.49 0.27
N 0.58 -0.53 -0.76
C 1.88 -1.22 -0.74
C 2.62 -1.30 0.60
C 3.42 -0.05 0.96
C 2.57 1.19 1.24
N 1.57 1.40 0.20
B 1.84 2.09 -1.01
O 2.87 2.99 -1.05
O 1.08 1.86 -2.14
C -3.00 -0.40 0.29
C -4.38 -0.33 0.12
C -4.99 -1.46 -0.39
C -4.17 -2.55 -0.68
N -2.85 -2.55 -0.51
N -2.26 -1.46 -0.02
H -0.94 1.75 -0.75
H 0.41 0.09 1.28
H -0.18 -1.19 -0.62
H 2.54 -0.74 -1.46
H 1.69 -2.23 -1.11
H 1.93 -1.57 1.41
H 3.33 -2.13 0.53
H 4.05 -0.24 1.83
H 4.09 0.18 0.13
H 3.20 2.08 1.29
H 2.06 1.10 2.20
H 2.97 3.35 -1.93
H 0.70 0.96 -2.08
H -4.92 0.57 0.37
H -6.05 -1.51 -0.56
H -4.57 -3.46 -1.08

**C=C(C)C[C@H](C#N)P(C)C, C8H14NP**

Vibrational wavenumbers, cm⁻¹: 21, 55, 67, 115, 140, 169, 192, 199, 207, 225, 254, 293, 321, 387, 439, 482, 507, 563, 681, 704, 731, 773, 821, 846, 851, 893, 916, 925, 976, 984, 1006, 1051, 1067, 1075, 1168, 1218, 1305, 1321, 1335, 1344, 1353, 1418, 1454, 1466, 1471, 1480, 1483, 1485, 1495, 1503, 1708, 2274, 3029, 3030, 3032, 3035, 3056, 3087, 3097, 3121, 3123, 3126, 3130, 3131, 3146, 3235
Zero-point energy: 5.492 eV
Entropy at 298.15 K (vibrations below 60 cm^-1 counted as 60): 470.5 J/(mol K)
Rotational constants (GHz): 1.837, 0.669, 0.623

24
C8H14NP
C -2.84 1.22 -0.23
C -2.23 0.05 -0.05
C -2.81 -1.03 0.81
C -0.91 -0.24 -0.70
C 0.26 -0.29 0.29
C 0.48 1.02 0.92
N 0.71 2.06 1.36
P 1.82 -0.92 -0.53
C 3.02 -0.68 0.83
C 2.26 0.53 -1.57
H -2.41 1.99 -0.86
H -3.79 1.44 0.24
H -2.94 -1.95 0.24
H -2.15 -1.27 1.65
H -3.77 -0.73 1.22
H -0.94 -1.21 -1.20
H -0.70 0.51 -1.46
H 0.04 -1.01 1.09
H 3.01 0.34 1.22
H 4.01 -0.92 0.46
H 2.79 -1.38 1.64
H 1.58 0.61 -2.41
H 3.26 0.37 -1.96
H 2.24 1.46 -1.00

**CC(C)(C)c1nncnc1C(F)(F)F, C8H10F3N3**

Vibrational wavenumbers, cm⁻¹: 45, 48, 102, 163, 166, 205, 244, 257, 278, 281, 300, 326, 351, 362, 399, 420, 495, 510, 567, 582, 605, 637, 666, 744, 824, 844, 883, 952, 961, 968, 972, 1044, 1057, 1058, 1102, 1124, 1190, 1193, 1227, 1244, 1263, 1276, 1345, 1352, 1403, 1410, 1438, 1449, 1486, 1495, 1497, 1510, 1522, 1536, 1558, 1569, 3041, 3044, 3052, 3113, 3114, 3120, 3146, 3158, 3183, 3217
Zero-point energy: 4.940 eV
Entropy at 298.15 K (vibrations below 60 cm^-1 counted as 60): 466.4 J/(mol K)
Rotational constants (GHz): 0.880, 0.719, 0.469

24
C8H10F3N3
C -1.49 -1.13 -0.44
C -0.06 -1.02 0.11
C 0.00 -1.90 1.36
C 0.95 -1.57 -0.91
C 0.34 0.41 0.47
N 1.12 0.49 1.56
N 1.54 1.65 2.04
C 1.15 2.75 1.41
N 0.43 2.79 0.29
C 0.05 1.62 -0.20
C -0.71 1.78 -1.52
F -2.02 1.66 -1.34
F -0.33 0.86 -2.42
F -0.48 2.96 -2.06
H -1.59 -0.73 -1.45
H -2.20 -0.62 0.21
H -1.76 -2.18 -0.48
H -0.31 -2.90 1.09
H -0.67 -1.53 2.14
H 1.00 -1.94 1.78
H 0.95 -0.99 -1.83
H 0.69 -2.60 -1.15
H 1.95 -1.56 -0.48
H 1.47 3.69 1.84

**C#Cc1ccc(C(N)=O)nc1, C8H6N2O**

Vibrational wavenumbers, cm⁻¹: 72, 76, 122, 204, 226, 293, 335, 390, 412, 466, 531, 542, 552, 632, 638, 655, 671, 684, 715, 810, 830, 888, 955, 1009, 1044, 1100, 1133, 1177, 1230, 1270, 1316, 1387, 1417, 1515, 1594, 1607, 1641, 1765, 2170, 3188, 3206, 3228, 3461, 3599, 3747
Zero-point energy: 3.379 eV
Entropy at 298.15 K (vibrations below 60 cm^-1 counted as 60): 402.8 J/(mol K)
Rotational constants (GHz): 3.880, 0.600, 0.520

17
C8H6N2O
C 0.64 3.35 2.52
C 0.43 2.43 1.77
C 0.18 1.34 0.89
C -0.64 1.47 -0.24
C -0.85 0.37 -1.05
C -0.22 -0.82 -0.72
C -0.44 -2.03 -1.60
N 0.22 -3.13 -1.19
O -1.16 -1.97 -2.58
N 0.56 -0.97 0.35
C 0.76 0.08 1.13
H 0.82 4.17 3.17
H -1.10 2.42 -0.45
H -1.47 0.41 -1.93
H 0.11 -3.98 -1.71
H 0.77 -3.09 -0.36
H 1.39 -0.05 2.00

**C=CCc1ncccc1-c1ccc(F)cc1, C14H12FN**

Vibrational wavenumbers, cm⁻¹: 44, 60, 65, 88, 99, 146, 202, 240, 262, 334, 364, 383, 410, 425, 450, 506, 535, 558, 569, 584, 642, 657, 714, 738, 784, 816, 835, 837, 860, 869, 923, 935, 953, 963, 970, 986, 999, 1021, 1032, 1037, 1085, 1098, 1113, 1154, 1180, 1204, 1226, 1266, 1271, 1294, 1303, 1314, 1325, 1331, 1337, 1431, 1456, 1471, 1480, 1487, 1556, 1610, 1632, 1638, 1659, 1689, 3046, 3114, 3139, 3165, 3173, 3182, 3185, 3192, 3211, 3214, 3215, 3233
Zero-point energy: 6.049 eV
Entropy at 298.15 K (vibrations below 60 cm^-1 counted as 60): 485.7 J/(mol K)
Rotational constants (GHz): 0.854, 0.359, 0.268

28
C14H12FN
C -2.56 1.09 -2.09
C -1.37 1.66 -1.91
C -0.08 0.89 -1.82
C 0.72 1.29 -0.60
N 1.28 2.50 -0.68
C 2.04 2.92 0.33
C 2.31 2.15 1.46
C 1.72 0.90 1.54
C 0.89 0.45 0.51
C 0.25 -0.88 0.63
C -1.14 -1.02 0.55
C -1.74 -2.26 0.71
C -0.94 -3.36 0.95
F -1.52 -4.56 1.11
C 0.44 -3.26 1.04
C 1.02 -2.01 0.89
H -3.46 1.69 -2.17
H -2.67 0.02 -2.17
H -1.29 2.73 -1.83
H -0.28 -0.18 -1.83
H 0.53 1.14 -2.68
H 2.47 3.91 0.23
H 2.94 2.53 2.24
H 1.88 0.27 2.41
H -1.75 -0.15 0.36
H -2.81 -2.38 0.65
H 1.02 -4.15 1.23
H 2.10 -1.92 0.95

**C[C@H](c1ccccc1)c1sccc1Oc1conn1, C14H12N2O2S**

Vibrational wavenumbers, cm⁻¹: 24, 40, 57, 60, 66, 78, 152, 162, 199, 239, 258, 262, 317, 321, 372, 381, 409, 482, 490, 538, 585, 590, 622, 627, 659, 694, 696, 706, 713, 721, 733, 767, 772, 790, 796, 855, 859, 893, 929, 969, 982, 988, 1002, 1007, 1020, 1046, 1052, 1059, 1087, 1105, 1128, 1137, 1174, 1200, 1201, 1232, 1259, 1287, 1292, 1335, 1344, 1347, 1375, 1414, 1420, 1428, 1478, 1488, 1503, 1506, 1532, 1593, 1633, 1646, 1651, 3039, 3049, 3115, 3128, 3165, 3172, 3186, 3196, 3209, 3227, 3258, 3308
Zero-point energy: 6.378 eV
Entropy at 298.15 K (vibrations below 60 cm^-1 counted as 60): 539.6 J/(mol K)
Rotational constants (GHz): 0.510, 0.351, 0.256

31
C14H12N2O2S
C -2.86 1.26 -0.27
C -1.35 1.11 -0.37
C -0.95 -0.30 -0.80
C -1.23 -1.39 0.02
C -0.81 -2.67 -0.34
C -0.10 -2.86 -1.52
C 0.18 -1.78 -2.35
C -0.25 -0.50 -1.98
C -0.63 1.47 0.90
S -1.39 1.59 2.44
C 0.09 1.92 3.24
C 1.14 1.95 2.37
C 0.71 1.68 1.04
O 1.57 1.68 -0.04
C 2.26 0.53 -0.19
C 2.26 -0.65 0.48
O 3.12 -1.46 -0.14
N 3.66 -0.73 -1.22
N 3.14 0.42 -1.23
H -3.13 2.28 0.00
H -3.27 0.59 0.48
H -3.32 1.02 -1.22
H -0.98 1.79 -1.14
H -1.76 -1.25 0.95
H -1.03 -3.51 0.30
H 0.24 -3.85 -1.80
H 0.74 -1.92 -3.26
H -0.01 0.35 -2.62
H 0.09 2.09 4.30
H 2.16 2.15 2.65
H 1.72 -1.02 1.33